# Calculated conformers (gas phase, atoms numbered as in the SMILES, hydrogens last, from a machine-learned potential, ±0.4 kJ/mol)

## CCN(C)/C=C\c1ccc(N)cc1

conformer	shape	ΔE (kJ/mol)
1	C1-C2-N3-C4 -72°; C2-N3-C5-C6 -57°; C5-C6-C7-C8 -24°; C9-C10-N11-H26 -27°	0.0
2	C1-C2-N3-C4 -66°; C2-N3-C5-C6 -171°; C5-C6-C7-C8 22°; C9-C10-N11-H26 -156°	1.9
3	C1-C2-N3-C4 81°; C2-N3-C5-C6 -36°; C5-C6-C7-C8 -44°; C9-C10-N11-H26 157°	3.1
4	C1-C2-N3-C4 77°; C2-N3-C5-C6 148°; C5-C6-C7-C8 135°; C9-C10-N11-H26 -27°	3.1
5	C1-C2-N3-C4 -77°; C2-N3-C5-C6 -150°; C5-C6-C7-C8 50°; C9-C10-N11-H26 -156°	3.2

## CCOc1cccc(NCCc2ccncn2)c1

conformer	shape	ΔE (kJ/mol)
1	C1-C2-O3-C4 -178°; C2-O3-C4-C5 -2°; C7-C8-N9-C10 -163°; C8-N9-C10-C11 173°; N9-C10-C11-C12 -69°; hydrogen bond N9-H···N17 2.15 Å	0.0
2	C1-C2-O3-C4 179°; C2-O3-C4-C5 -179°; C7-C8-N9-C10 -32°; C8-N9-C10-C11 -58°; N9-C10-C11-C12 -53°	1.3
3	C1-C2-O3-C4 179°; C2-O3-C4-C5 -178°; C7-C8-N9-C10 -29°; C8-N9-C10-C11 -60°; N9-C10-C11-C12 -55°	1.4
4	C1-C2-O3-C4 -180°; C2-O3-C4-C5 0°; C7-C8-N9-C10 -36°; C8-N9-C10-C11 -71°; N9-C10-C11-C12 70°	3.5
5	C1-C2-O3-C4 78°; C2-O3-C4-C5 -175°; C7-C8-N9-C10 33°; C8-N9-C10-C11 56°; N9-C10-C11-C12 54°	3.7

## O=C(O)CO[SiH2]CO

conformer	shape	ΔE (kJ/mol)
1	O1-C2-O3-H9 -2°; O1-C2-C4-O5 -13°; C2-C4-O5-Si6 97°; C4-O5-Si6-C7 -104°; O5-Si6-C7-O8 64°; hydrogen bond O8-H···O1 1.94 Å	0.0
2	O1-C2-O3-H9 -1°; O1-C2-C4-O5 -10°; C2-C4-O5-Si6 92°; C4-O5-Si6-C7 -73°; O5-Si6-C7-O8 -53°; hydrogen bond O8-H···O1 2.01 Å	0.2
3	O1-C2-O3-H9 2°; O1-C2-C4-O5 19°; C2-C4-O5-Si6 -58°; C4-O5-Si6-C7 -33°; O5-Si6-C7-O8 59°; hydrogen bond O8-H···O1 2.17 Å	6.1
4	O1-C2-O3-H9 180°; O1-C2-C4-O5 -179°; C2-C4-O5-Si6 -165°; C4-O5-Si6-C7 -69°; O5-Si6-C7-O8 60°; hydrogen bond O3-H···O5 1.92 Å	9.7